Bond dissociation enthalpies (computed, gas phase, 298.15 K, ±0.5 kcal/mol):

Cc1ncc(Br)nn1

bond	radicals formed	bond dissociation enthalpy (kcal/mol)
C-C	methyl radical, [CH3] + Brc1cn[c]nn1	105.7
C-Br	Cc1nc[c]nn1 + bromine atom, [Br]	77.3
C-H	[CH2]c1ncc(Br)nn1 + hydrogen atom, [H]	92.7
C-H	Cc1n[c]c(Br)nn1 + hydrogen atom, [H]	105.8

C=CC(O)C(O)CSC

bond	radicals formed	bond dissociation enthalpy (kcal/mol)
C-C	vinyl radical, [CH]=C + CSCC(O)[CH]O	96.6
C-O	C=C[CH]C(O)CSC + hydroxyl radical, [OH]	84.6
C-C	C=C[CH]O + CSC[CH]O	67.9
C-O	C=CC(O)[CH]CSC + hydroxyl radical, [OH]	96.5
C-C	C=CC(O)[CH]O + [CH2]SC	80.6
C-S	[CH2]C(O)C(O)C=C + C[S]	75.0
C-S	C=CC(O)C(O)C[S] + methyl radical, [CH3]	74.0
C-H	[CH]=CC(O)C(O)CSC + hydrogen atom, [H]	111.4
C-H	C=[C]C(O)C(O)CSC + hydrogen atom, [H]	109.4
C-H	C=C[C](O)C(O)CSC + hydrogen atom, [H]	79.1
O-H	C=CC([O])C(O)CSC + hydrogen atom, [H]	104.1
C-H	C=CC(O)[C](O)CSC + hydrogen atom, [H]	93.7
O-H	C=CC(O)C([O])CSC + hydrogen atom, [H]	107.4
C-H	C=CC(O)C(O)[CH]SC + hydrogen atom, [H]	94.9
C-H	[CH2]SCC(O)C(O)C=C + hydrogen atom, [H]	94.1

CNc1cn[nH]c1C

bond	radicals formed	bond dissociation enthalpy (kcal/mol)
C-N	methyl radical, [CH3] + Cc1[nH]ncc1[NH]	66.4
C-N	C[NH] + Cc1[c]cn[nH]1	102.5
C-C	CNc1[c][nH]nc1 + methyl radical, [CH3]	104.5
C-H	[CH2]Nc1cn[nH]c1C + hydrogen atom, [H]	92.2
N-H	C[N]c1cn[nH]c1C + hydrogen atom, [H]	82.3
C-H	CNc1[c]n[nH]c1C + hydrogen atom, [H]	116.5
N-H	CNC1=C(C)[N]N=C1 + hydrogen atom, [H]	88.5
C-H	[CH2]c1[nH]ncc1NC + hydrogen atom, [H]	86.1

CC(=O)OC=CBr

bond	radicals formed	bond dissociation enthalpy (kcal/mol)
C-C	methyl radical, [CH3] + O=[C]OC=CBr	96.8
C-O	acetyl radical, C[C]=O + [O]C=CBr	72.4
C-O	CC([O])=O + [CH]=CBr	98.0
C-Br	[CH]=COC(C)=O + bromine atom, [Br]	81.6
C-H	[CH2]C(=O)OC=CBr + hydrogen atom, [H]	98.3
C-H	CC(=O)O[C]=CBr + hydrogen atom, [H]	113.2
C-H	CC(=O)OC=[C]Br + hydrogen atom, [H]	111.6